Tautomeric equilibria (calculated, isolated molecules, 298.15 K, from a machine-learned potential, ±0.02 eV)

tautomer A             tautomer B             ΔH (A to B) (eV)  ΔG (A to B) (eV)
C#CC=C(O)C=CCBr        C#CCC(=O)C=CCBr        0.002             -0.018
C#CCC(=O)CC=CC(=O)O    C#CCC(=O)C=CCC(=O)O    0.008             -0.020
C#CCC(O)=CC=CC(=O)O    C#CCC(=O)C=CCC(=O)O    -0.145            -0.160
C#CC=C(O)CC=CC(=O)O    C#CCC(=O)C=CCC(=O)O    -0.106            -0.174
C#CCC(=O)C=CC=C(O)O    C#CCC(=O)C=CCC(=O)O    -0.743            -0.742
C#CCC(=O)C=CCC(=C)O    C#CCC(=O)C=CCC(C)=O    -0.501            -0.525
C#CCC(=O)CC=CC(=C)O    C#CCC(=O)C=CCC(C)=O    -0.421            -0.460
C#CC=C(O)C=CCC(=C)O    C#CCC(=O)C=CCC(C)=O    -0.540            -0.587
C#CCC(=O)CC=CC(C)=O    C#CCC(=O)C=CCC(C)=O    0.021             0.015
C#CC=C(O)C=CCC(F)(F)F  C#CCC(=O)C=CCC(F)(F)F  0.002             -0.014
C#CC=C(O)CC=CC(F)(F)F  C#CCC(=O)C=CCC(F)(F)F  -0.252            -0.261
C#CCC(=O)CC=CC(F)(F)F  C#CCC(=O)C=CCC(F)(F)F  -0.138            -0.123
C#CCC(O)=CC=CC(F)(F)F  C#CCC(=O)C=CCC(F)(F)F  -0.406            -0.405